Computed vibrations (gas phase, harmonic)

**Br[C@@H]1CCC[C@@H](Br)N1, C5H9Br2N**

Vibrational wavenumbers, cm⁻¹: 58, 103, 150, 151, 250, 293, 296, 343, 500, 517, 524, 616, 780, 821, 843, 908, 936, 1035, 1053, 1087, 1104, 1166, 1202, 1216, 1249, 1278, 1308, 1333, 1365, 1392, 1395, 1445, 1478, 1484, 1505, 1534, 3047, 3049, 3071, 3113, 3127, 3131, 3157, 3159, 3669
Zero-point energy: 3.796 eV
Entropy at 298.15 K (vibrations below 60 cm^-1 counted as 60): 396.6 J/(mol K)
Rotational constants (GHz): 2.779, 0.396, 0.384

**Br[C@@H]1CCC[C@H](Cc2ccccc2)N1, C12H16BrN**

Vibrational wavenumbers, cm⁻¹: 25, 34, 60, 72, 115, 186, 210, 216, 248, 276, 349, 412, 419, 464, 487, 493, 518, 537, 597, 628, 714, 738, 766, 783, 821, 848, 863, 876, 930, 938, 976, 990, 991, 1008, 1018, 1050, 1055, 1073, 1110, 1116, 1126, 1140, 1173, 1197, 1200, 1227, 1233, 1241, 1291, 1294, 1319, 1335, 1356, 1360, 1364, 1382, 1392, 1405, 1449, 1480, 1482, 1489, 1492, 1508, 1526, 1533, 1632, 1654, 2980, 3029, 3038, 3052, 3059, 3089, 3097, 3111, 3128, 3166, 3168, 3173, 3186, 3196, 3208, 3603
Zero-point energy: 7.041 eV
Entropy at 298.15 K (vibrations below 60 cm^-1 counted as 60): 486.5 J/(mol K)
Rotational constants (GHz): 1.007, 0.261, 0.230